# Geometry and vibrations of C[S@@](=O)C[P@@H]O, C2H7O2PS (computed, isolated molecules, Å, at the energy minimum)

Harmonic vibrations (cm^-1): 80, 166, 208, 236, 267, 303, 348, 448, 595, 691, 711, 723, 772, 866, 910, 952, 955, 995, 1060, 1107, 1211, 1219, 1334, 1414, 1455, 1472, 2337, 3046, 3055, 3119, 3154, 3162, 3554
Zero-point energy: 59.9 kcal/mol
Entropy at 298.15 K (vibrations below 60 cm^-1 counted as 60): 360.2 J/(mol K)
Rotational constants (GHz): 4.022, 1.661, 1.426

13
C2H7O2PS
H 0.7361 -0.5193 -2.0865
O -0.1577 -1.5706 -0.8928
H -1.2722 -0.0054 2.0924
H 2.1580 0.0118 0.4684
H -1.7052 0.4112 0.3964
H -2.1680 -1.1692 1.0811
C 1.1226 0.3522 0.4337
C -1.4176 -0.3831 1.0819
S 0.1009 -1.1452 0.5175
H 0.9296 0.9464 1.3287
P 0.9301 1.3861 -1.0955
O 1.2350 0.3011 -2.2587
H -0.4917 1.3841 -1.0666